Calculated conformers (isolated molecules, atoms numbered as in the SMILES, hydrogens last, ±0.004 eV):

N#C[C@@H](C=O)C[N+](=O)[O-]:

conformer: shape | ΔE (eV)
1: C2-C3-C4-O5 124°; C2-C3-C6-N7 169°; C3-C6-N7-O8 -20° | 0.000
2: C2-C3-C4-O5 175°; C2-C3-C6-N7 -63°; C3-C6-N7-O8 167° | 0.006
3: C2-C3-C4-O5 140°; C2-C3-C6-N7 72°; C3-C6-N7-O8 33° | 0.032

N#CC[C@@H](C=O)C(=O)O:

1: C2-C3-C4-C5 167°; C3-C4-C5-O6 -2°; C3-C4-C7-O8 -14°; C4-C7-O9-H14 178° | 0.000
2: C2-C3-C4-C5 72°; C3-C4-C5-O6 7°; C3-C4-C7-O8 -1°; C4-C7-O9-H14 179° | 0.013
3: C2-C3-C4-C5 171°; C3-C4-C5-O6 -7°; C3-C4-C7-O8 168°; C4-C7-O9-H14 -180° | 0.025
4: C2-C3-C4-C5 -70°; C3-C4-C5-O6 -18°; C3-C4-C7-O8 -150°; C4-C7-O9-H14 -180° | 0.056

N#CC[C@@H](C=O)CC1CC1:

1: C2-C3-C4-C5 178°; C3-C4-C5-O6 1°; C3-C4-C7-C8 -57°; C4-C7-C8-C9 92° | 0.000
2: C2-C3-C4-C5 179°; C3-C4-C5-O6 -1°; C3-C4-C7-C8 -57°; C4-C7-C8-C9 -152° | 0.025
3: C2-C3-C4-C5 -72°; C3-C4-C5-O6 -7°; C3-C4-C7-C8 62°; C4-C7-C8-C9 -91° | 0.040
4: C2-C3-C4-C5 174°; C3-C4-C5-O6 4°; C3-C4-C7-C8 169°; C4-C7-C8-C9 -148° | 0.050
5: C2-C3-C4-C5 175°; C3-C4-C5-O6 11°; C3-C4-C7-C8 177°; C4-C7-C8-C9 160° | 0.051